**Conformers (calculated, gas phase, atoms numbered as in the SMILES, hydrogens last, machine-learned potential, ±0.4 kJ/mol)**

**Cc1c(S(C)(=O)=O)cnnc1CO**

{"conformer": "1", "shape": "C2-C3-S4-C5 -71°; N10-C11-C12-O13 -4°; C11-C12-O13-H23 5°; hydrogen bond O13-H···N10 1.97 Å", "delta_e_kj_per_mol": 0.0}
{"conformer": "2", "shape": "C2-C3-S4-C5 -75°; N10-C11-C12-O13 -106°; C11-C12-O13-H23 70°", "delta_e_kj_per_mol": 6.2}
{"conformer": "3", "shape": "C2-C3-S4-C5 -174°; N10-C11-C12-O13 -3°; C11-C12-O13-H23 3°; hydrogen bond O13-H···N10 1.97 Å", "delta_e_kj_per_mol": 6.7}
{"conformer": "4", "shape": "C2-C3-S4-C5 80°; N10-C11-C12-O13 -118°; C11-C12-O13-H23 70°", "delta_e_kj_per_mol": 8.4}

**Cc1c(S(N)(=O)=O)csc1C(N)=O**

{"conformer": "1", "shape": "C2-C3-S4-N5 -61°; C3-S4-N5-H17 128°; S9-C10-C11-N12 25°; C10-C11-N12-H20 23°", "delta_e_kj_per_mol": 0.0}
{"conformer": "2", "shape": "C2-C3-S4-N5 -63°; C3-S4-N5-H17 69°; S9-C10-C11-N12 24°; C10-C11-N12-H20 174°", "delta_e_kj_per_mol": 1.3}
{"conformer": "3", "shape": "C2-C3-S4-N5 -69°; C3-S4-N5-H17 -95°; S9-C10-C11-N12 158°; C10-C11-N12-H20 -170°", "delta_e_kj_per_mol": 2.1}
{"conformer": "4", "shape": "C2-C3-S4-N5 62°; C3-S4-N5-H17 97°; S9-C10-C11-N12 165°; C10-C11-N12-H20 -20°", "delta_e_kj_per_mol": 2.4}
{"conformer": "5", "shape": "C2-C3-S4-N5 -77°; C3-S4-N5-H17 -65°; S9-C10-C11-N12 157°; C10-C11-N12-H20 -23°", "delta_e_kj_per_mol": 6.4}

**Cc1c(S)cc(C[C@H]2C[C@H]2Cl)c2c(Nc3ccccc3)cccc12**

{"conformer": "1", "shape": "C2-C3-S4-H28 179°; C5-C6-C7-C8 -112°; C6-C7-C8-C9 117°; C12-C13-N14-C15 -126°; C13-N14-C15-C16 -176°", "delta_e_kj_per_mol": 0.0}
{"conformer": "2", "shape": "C2-C3-S4-H28 178°; C5-C6-C7-C8 -109°; C6-C7-C8-C9 78°; C12-C13-N14-C15 -148°; C13-N14-C15-C16 -152°", "delta_e_kj_per_mol": 1.5}
{"conformer": "3", "shape": "C2-C3-S4-H28 -178°; C5-C6-C7-C8 -1°; C6-C7-C8-C9 -152°; C12-C13-N14-C15 85°; C13-N14-C15-C16 166°", "delta_e_kj_per_mol": 2.0}
{"conformer": "4", "shape": "C2-C3-S4-H28 -43°; C5-C6-C7-C8 -112°; C6-C7-C8-C9 123°; C12-C13-N14-C15 -132°; C13-N14-C15-C16 -167°", "delta_e_kj_per_mol": 4.5}
{"conformer": "5", "shape": "C2-C3-S4-H28 44°; C5-C6-C7-C8 -114°; C6-C7-C8-C9 122°; C12-C13-N14-C15 -129°; C13-N14-C15-C16 -170°", "delta_e_kj_per_mol": 5.1}